## Geometry (calculated, isolated molecules, Å, at the energy minimum)

### OCCc1cccc(Oc2ccccc2)c1, C14H14O2

Rotational constants (GHz): 0.995, 0.281, 0.250

30
OCCc1cccc(Oc2ccccc2)c1 C14H14O2
O -0.873 -1.635 4.066
C -0.218 -2.237 2.965
C 0.922 -1.378 2.425
C 0.414 -0.064 1.900
C 0.336 1.055 2.730
C -0.214 2.243 2.258
C -0.681 2.336 0.954
C -0.596 1.222 0.127
O -1.127 1.348 -1.135
C -0.504 0.700 -2.179
C -1.322 0.118 -3.138
C -0.748 -0.477 -4.255
C 0.634 -0.497 -4.409
C 1.441 0.090 -3.440
C 0.879 0.695 -2.322
C -0.062 0.027 0.592
H -1.235 -0.796 3.767
H -0.930 -2.449 2.161
H 0.170 -3.185 3.332
H 1.641 -1.207 3.227
H 1.427 -1.929 1.630
H 0.711 0.993 3.743
H -0.270 3.106 2.907
H -1.104 3.250 0.565
H -2.393 0.146 -2.999
H -1.384 -0.928 -5.003
H 1.078 -0.961 -5.277
H 2.516 0.087 -3.556
H 1.502 1.159 -1.571
H -0.013 -0.832 -0.066

### CC[C@@]12C[C@@H](S)N[C@@H](/N=C\[C@@H]3CCCN3)[C@@H]1OCN2, C13H24N4OS

Rotational constants (GHz): 0.498, 0.223, 0.181

43
CC[C@@]12C[C@@H](S)N[C@@H](/N=C\[C@@H]3CCCN3)[C@@H]1OCN2 C13H24N4OS
C 1.731 -3.123 3.047
C 1.319 -1.674 2.836
C 0.430 -1.452 1.608
C -0.859 -2.262 1.727
C -1.975 -1.768 0.820
S -3.529 -2.646 1.102
N -2.140 -0.345 1.042
C -0.988 0.375 0.517
N -1.287 1.790 0.587
C -0.878 2.558 -0.340
C -0.109 2.198 -1.589
C 0.471 3.411 -2.325
C 0.572 2.945 -3.791
C -0.208 1.610 -3.822
N -0.967 1.512 -2.569
C 0.217 0.060 1.402
O 1.414 0.488 0.761
C 2.026 -0.660 0.148
N 1.183 -1.809 0.391
H 2.442 -3.203 3.868
H 0.876 -3.753 3.290
H 2.199 -3.520 2.147
H 2.208 -1.047 2.738
H 0.776 -1.302 3.708
H -0.649 -3.313 1.528
H -1.219 -2.182 2.755
H -1.745 -2.002 -0.233
H -3.651 -2.264 2.380
H -2.984 -0.010 0.593
H -0.767 0.060 -0.514
H -1.132 3.613 -0.228
H 0.699 1.515 -1.323
H -0.223 4.249 -2.237
H 1.426 3.729 -1.912
H 1.606 2.801 -4.098
H 0.131 3.677 -4.465
H -0.878 1.520 -4.674
H 0.489 0.771 -3.857
H -1.826 2.044 -2.664
H 0.113 0.603 2.341
H 3.005 -0.790 0.609
H 2.151 -0.493 -0.923
H 0.533 -1.911 -0.379

### CC[C@@]12C[C@@H](S)N[C@@H](/N=C\[C@@H]3CCCN3)[C@H]1OCN2, C13H24N4OS

Rotational constants (GHz): 0.563, 0.235, 0.200

43
CC[C@@]12C[C@@H](S)N[C@@H](/N=C\[C@@H]3CCCN3)[C@H]1OCN2 C13H24N4OS
C -1.267 -0.544 -3.477
C -0.733 -0.274 -2.077
C 0.451 -1.178 -1.707
C 1.676 -0.985 -2.586
C 2.428 0.310 -2.230
S 1.704 1.844 -3.006
N 2.638 0.452 -0.804
C 1.505 0.308 0.103
N 0.566 1.416 -0.002
C -0.207 1.673 0.972
C -0.370 0.976 2.290
C -1.836 0.506 2.512
C -2.190 0.994 3.929
C -0.837 1.403 4.518
N -0.041 1.895 3.391
C 0.933 -1.047 -0.266
O -0.146 -1.539 0.499
C -0.704 -2.600 -0.319
N -0.070 -2.561 -1.635
H -1.471 -1.604 -3.622
H -2.191 0.010 -3.638
H -0.560 -0.218 -4.240
H -1.524 -0.440 -1.344
H -0.450 0.769 -1.985
H 1.431 -0.983 -3.646
H 2.367 -1.815 -2.404
H 3.416 0.250 -2.681
H 2.338 1.682 -4.175
H 3.130 1.313 -0.613
H 1.931 0.263 1.108
H -0.871 2.533 0.842
H 0.287 0.113 2.363
H -1.893 -0.576 2.412
H -2.502 0.937 1.764
H -2.697 0.233 4.520
H -2.844 1.865 3.879
H -0.327 0.533 4.936
H -0.905 2.161 5.296
H -0.372 2.824 3.147
H 1.790 -1.728 -0.162
H -1.773 -2.411 -0.389
H -0.530 -3.565 0.156
H 0.720 -3.196 -1.629

### CC[C@@]12C[C@@H](S)N[C@H](/N=C/[C@@H]3CCCN3)[C@@H]1OCN2, C13H24N4OS

Rotational constants (GHz): 0.528, 0.203, 0.161

43
CC[C@@]12C[C@@H](S)N[C@H](/N=C/[C@@H]3CCCN3)[C@@H]1OCN2 C13H24N4OS
C -0.301 -1.157 4.556
C -1.182 -1.144 3.315
C -0.397 -1.119 1.998
C 0.482 -2.363 1.886
C 0.943 -2.666 0.471
S 1.818 -4.242 0.358
N -0.218 -2.673 -0.410
C -0.805 -1.353 -0.542
N 0.168 -0.370 -1.010
C -0.235 0.448 -1.892
C 0.630 1.549 -2.409
C 0.065 2.943 -2.056
C 0.284 3.794 -3.325
C 1.117 2.894 -4.234
N 0.638 1.562 -3.871
C -1.376 -0.935 0.827
O -1.672 0.450 0.842
C -0.594 1.120 1.530
N 0.385 0.129 1.916
H 0.400 -0.324 4.532
H 0.272 -2.080 4.632
H -0.908 -1.072 5.456
H -1.843 -0.276 3.342
H -1.829 -2.023 3.301
H 1.347 -2.259 2.541
H -0.098 -3.220 2.235
H 1.696 -1.937 0.150
H 0.793 -4.991 0.786
H 0.051 -3.028 -1.318
H -1.640 -1.424 -1.247
H -1.246 0.405 -2.314
H 1.633 1.433 -1.981
H -0.994 2.872 -1.811
H 0.577 3.349 -1.187
H 0.782 4.738 -3.114
H -0.669 4.013 -3.800
H 0.956 3.087 -5.293
H 2.185 3.024 -4.016
H 1.229 0.830 -4.242
H -2.304 -1.488 0.982
H -0.146 1.866 0.874
H -1.026 1.609 2.403
H 1.030 0.031 1.139

### CC(=O)N[C@@H]1CCC[C@@H]1Cl, C7H12ClNO

Rotational constants (GHz): 1.864, 0.757, 0.668

22
CC(=O)N[C@@H]1CCC[C@@H]1Cl C7H12ClNO
C 2.814 1.725 -1.276
C 1.415 1.165 -1.329
O 0.840 0.943 -2.379
N 0.831 0.925 -0.120
C -0.415 0.212 -0.043
C -1.107 0.341 1.315
C -2.005 -0.911 1.434
C -1.714 -1.758 0.178
C -0.345 -1.297 -0.285
Cl 0.938 -2.020 0.750
H 3.512 0.930 -1.535
H 2.904 2.508 -2.023
H 3.074 2.119 -0.296
H 1.419 0.922 0.696
H -1.054 0.604 -0.836
H -0.356 0.344 2.105
H -1.662 1.273 1.387
H -1.755 -1.471 2.332
H -3.060 -0.652 1.494
H -2.424 -1.519 -0.616
H -1.758 -2.829 0.356
H -0.089 -1.554 -1.307